Distorted molecules: computed positions (bohr), displacements from the relaxed shape (bohr), forces (hartree/bohr, ±0.00018) and work on the way back, half of force times distance (hartree); atoms in the order of the SMILES, hydrogens last

**C#CC[C@@H]1N[C@H]1N(C)C**

atom	x (bohr)	y (bohr)	z (bohr)	dx (bohr)	dy (bohr)	dz (bohr)	Fx (hartree/bohr)	Fy (hartree/bohr)	Fz (hartree/bohr)	work (hartree)
C1	-6.067	3.421	0.156	-0.081	-0.070	0.015	0.0941	0.0082	-0.0456	0.0044
C2	-3.945	3.614	-0.907	0.012	-0.058	-0.029	-0.1180	-0.0020	0.0521	0.0014
C3	-1.597	3.793	-2.127	-0.136	-0.039	-0.071	0.0705	0.0474	0.0673	0.0081
C4	0.423	2.381	-0.500	-0.074	-0.036	0.047	-0.0125	0.0241	-0.0235	0.0005
N5	2.704	1.499	-1.901	-0.027	-0.067	0.076	-0.0570	0.0215	-0.0568	0.0021
C6	0.881	-0.268	-0.952	-0.067	0.023	0.005	-0.0008	-0.0165	-0.0342	0.0002
N7	1.698	-1.686	1.029	-0.050	0.093	-0.119	0.0217	-0.0666	0.0659	0.0076
C8	-0.369	-2.520	2.647	0.055	0.103	0.037	-0.0231	-0.0303	-0.0409	0.0030
C9	3.176	-4.050	0.328	-0.065	-0.123	0.031	0.0027	0.0980	-0.0626	0.0071
H10	-7.801	3.297	1.093	-0.016	-0.044	0.077	-0.0124	-0.0015	0.0063	-0.0004
H11	-1.592	3.115	-3.887	-0.064	0.072	0.070	-0.0012	-0.0320	-0.0692	0.0035
H12	-0.790	5.804	-2.310	0.116	-0.004	-0.066	-0.0204	-0.0238	0.0047	0.0013
H13	0.759	3.181	1.370	-0.054	0.102	0.006	-0.0034	-0.0072	-0.0045	0.0003
H14	4.075	1.708	-0.781	-0.174	0.103	0.021	0.0575	-0.0004	0.0467	0.0045
H15	-0.093	-1.294	-2.512	0.054	-0.029	-0.103	-0.0013	0.0093	0.0095	0.0007
H16	-1.662	-3.965	1.599	0.008	-0.091	0.084	0.0157	0.0220	0.0113	0.0005
H17	0.210	-3.540	4.272	-0.022	0.111	0.006	0.0142	-0.0034	0.0159	0.0003
H18	-1.526	-0.975	3.150	-0.009	0.019	-0.075	-0.0120	0.0180	0.0077	0.0001
H19	4.000	-4.927	1.803	0.046	0.025	-0.127	0.0136	-0.0314	0.0543	0.0035
H20	4.779	-3.351	-0.847	-0.061	-0.088	-0.033	-0.0076	-0.0042	0.0066	-0.0003
H21	2.097	-5.112	-0.944	-0.034	0.126	-0.074	-0.0203	-0.0292	-0.0112	0.0011

Sum of the work: 0.0495 hartree. Energy above the relaxed shape: 0.0490 hartree

**CC(C)/N=C/C=C\c1cccs1**

atom	x (bohr)	y (bohr)	z (bohr)	dx (bohr)	dy (bohr)	dz (bohr)	Fx (hartree/bohr)	Fy (hartree/bohr)	Fz (hartree/bohr)	work (hartree)
C1	-2.699	3.730	-4.993	0.080	0.026	-0.006	-0.0706	-0.0296	-0.0055	0.0032
C2	-1.604	3.690	-2.487	-0.044	0.069	-0.100	0.0460	-0.0717	0.0392	0.0054
C3	-1.844	5.992	-1.145	-0.045	-0.157	-0.104	0.0135	0.1031	0.0484	0.0109
N4	-2.914	1.754	-0.787	-0.078	0.052	0.099	0.0175	0.0008	-0.0334	0.0023
C5	-1.554	-0.150	-0.180	-0.049	0.005	-0.064	-0.0206	-0.0087	0.0295	0.0005
C6	-2.668	-2.222	1.327	-0.009	-0.025	0.008	0.0295	-0.0118	0.0116	-0.0001
C7	-1.291	-4.160	2.512	0.124	-0.035	0.093	-0.0434	0.0379	-0.0280	0.0047
C8	1.438	-4.464	2.652	0.120	-0.036	0.059	-0.0415	0.0056	-0.0005	0.0026
C9	3.234	-2.714	3.034	0.054	-0.068	0.116	-0.0101	-0.0141	-0.0146	0.0006
C10	5.606	-3.841	2.975	-0.033	-0.136	-0.068	0.0578	0.2152	0.0379	0.0169
C11	5.690	-6.154	2.861	0.071	0.125	0.033	-0.0081	-0.1741	-0.0198	0.0115
S12	2.683	-7.350	2.475	0.067	0.066	-0.007	0.0084	-0.0398	-0.0013	0.0010
H13	-1.836	5.160	-6.012	0.072	-0.009	0.132	0.0135	0.0261	-0.0279	0.0015
H14	-2.594	1.893	-5.905	-0.021	-0.006	0.047	0.0079	0.0007	-0.0043	0.0002
H15	-4.842	4.056	-4.861	-0.053	-0.057	-0.056	0.0303	0.0028	-0.0013	0.0008
H16	0.543	3.217	-2.644	0.090	0.066	-0.046	-0.0322	0.0019	0.0022	0.0014
H17	-0.934	7.662	-2.103	-0.057	0.032	0.031	-0.0074	-0.0171	-0.0009	0.0001
H18	-3.805	6.598	-0.872	-0.017	-0.036	-0.058	0.0007	-0.0063	-0.0003	-0.0001
H19	-0.903	6.156	0.792	0.033	0.084	-0.032	-0.0134	-0.0154	-0.0235	0.0005
H20	0.432	-0.326	-0.444	-0.075	-0.026	0.118	0.0186	0.0033	-0.0146	0.0016
H21	-4.718	-2.041	1.451	-0.019	0.109	0.039	0.0051	-0.0107	0.0034	0.0006
H22	-2.521	-5.601	3.270	0.012	0.010	-0.007	0.0054	-0.0055	0.0064	0.0000
H23	2.752	-0.841	3.190	-0.030	-0.181	0.049	-0.0019	0.0421	0.0067	0.0036
H24	7.269	-2.538	3.379	-0.074	0.075	0.074	-0.0175	-0.0241	-0.0104	0.0006
H25	7.256	-7.385	2.820	0.053	0.170	-0.038	0.0125	-0.0106	0.0010	0.0006

Sum of the work: 0.0710 hartree. Energy above the relaxed shape: 0.0675 hartree

**N#C[C@@H]1CC[C@@H](c2ccc(N)cc2)C1**

atom	x (bohr)	y (bohr)	z (bohr)	dx (bohr)	dy (bohr)	dz (bohr)	Fx (hartree/bohr)	Fy (hartree/bohr)	Fz (hartree/bohr)	work (hartree)
N1	-5.081	0.425	8.660	0.022	-0.049	0.009	-0.0706	0.0755	0.1277	0.0021
C2	-4.201	-0.548	7.057	-0.057	-0.017	0.094	0.0806	-0.0812	-0.1457	0.0085
C3	-2.906	-1.737	4.848	-0.020	0.019	0.014	-0.0066	-0.0124	0.0081	0.0000
C4	-0.128	-2.476	5.441	0.001	0.027	-0.013	0.0013	-0.0146	0.0209	0.0003
C5	1.225	-2.273	2.942	0.014	-0.010	0.024	0.0001	0.0079	-0.0116	0.0002
C6	0.071	0.193	1.875	-0.042	0.004	0.032	0.0182	0.0010	-0.0091	0.0005
C7	0.638	0.697	-0.887	-0.060	0.003	0.005	0.0105	0.0128	0.0050	0.0003
C8	1.975	2.866	-1.600	-0.051	0.020	0.017	0.0016	-0.0129	-0.0258	0.0004
C9	2.655	3.338	-4.163	0.057	0.010	-0.029	-0.0127	-0.0023	0.0332	0.0009
C10	1.832	1.664	-5.975	-0.014	0.016	0.044	-0.0083	-0.0144	-0.0280	0.0007
N11	2.466	2.091	-8.553	-0.045	0.037	-0.012	-0.0018	-0.0208	0.0201	0.0005
C12	0.422	-0.539	-5.293	-0.093	-0.017	0.020	0.0172	0.0154	-0.0090	0.0010
C13	-0.080	-1.001	-2.772	-0.036	-0.022	0.022	0.0044	0.0150	-0.0099	0.0004
C14	-2.726	-0.071	2.433	-0.004	-0.036	-0.023	-0.0280	0.0207	0.0085	0.0004
H15	-3.955	-3.491	4.357	0.014	-0.041	-0.027	0.0047	0.0119	0.0060	0.0003
H16	0.694	-1.146	6.816	0.030	0.003	0.028	-0.0034	-0.0023	-0.0058	0.0001
H17	0.033	-4.381	6.315	0.045	-0.009	0.012	-0.0038	0.0122	-0.0054	0.0002
H18	0.751	-3.834	1.659	0.032	0.014	-0.028	0.0003	0.0008	0.0044	0.0001
H19	3.289	-2.189	3.103	0.028	0.018	0.019	-0.0057	0.0003	0.0002	0.0001
H20	0.914	1.753	3.004	0.023	0.005	0.050	-0.0089	-0.0065	-0.0061	0.0003
H21	2.571	4.173	-0.195	-0.055	-0.008	-0.009	0.0032	0.0087	0.0101	0.0002
H22	3.692	5.044	-4.635	0.050	0.031	0.005	-0.0007	-0.0038	-0.0013	0.0001
H23	2.796	3.873	-8.967	-0.005	-0.009	0.018	0.0036	0.0196	-0.0038	0.0001
H24	1.347	1.281	-9.848	-0.007	0.062	-0.052	-0.0041	-0.0030	0.0007	0.0001
H25	-0.107	-1.857	-6.799	-0.033	-0.002	-0.052	0.0000	0.0049	0.0086	0.0002
H26	-1.097	-2.640	-2.283	-0.015	0.036	0.031	-0.0107	-0.0188	0.0054	0.0002
H27	-3.811	-1.013	0.904	-0.098	-0.082	0.014	0.0113	0.0070	0.0065	0.0008
H28	-3.628	1.838	2.734	-0.035	0.038	-0.033	0.0084	-0.0206	-0.0040	0.0005

Sum of the work: 0.0191 hartree. Energy above the relaxed shape: 0.0186 hartree